Tautomeric equilibria (computed, isolated molecules, 298.15 K, from a machine-learned potential, ±2 kJ/mol)

tautomer A	tautomer B	ΔH (A to B) (kJ/mol)	ΔG (A to B) (kJ/mol)	B at equilibrium (%)
CC(C)N1CC(C#N)C=C1O	CC(C)N1CC(C#N)CC1=O	-113.4	-113.9	>99